Relaxed molecules: computed positions (Å); atoms in the order of the SMILES, hydrogens last

16
C7H8O
C -0.882 -3.007 0.972
C -0.658 -2.266 0.050
C -0.381 -1.336 -1.047
C 0.036 0.007 -0.543
C 1.070 0.821 -0.798
C 0.530 1.934 0.074
O 1.329 2.404 1.132
C -0.644 0.958 0.422
H -1.079 -3.667 1.779
H 0.396 -1.745 -1.693
H -1.284 -1.229 -1.653
H 1.949 0.740 -1.423
H 0.204 2.819 -0.470
H 1.696 1.638 1.581
H -1.647 1.291 0.154
H -0.634 0.640 1.463

SMILES: C#CCC1=C[C@H](O)C1

---

27
C11H13NO2
C -0.584 -0.858 -4.447
C -1.727 -0.794 -3.474
O -2.649 -1.580 -3.491
C -1.654 0.293 -2.415
C -0.763 -0.158 -1.287
O 0.646 -0.095 -1.531
C 0.086 0.777 -0.540
C 0.478 0.539 0.868
C 0.332 1.549 1.815
C 0.662 1.335 3.146
C 1.158 0.098 3.559
N 1.557 -0.102 4.881
C 1.318 -0.913 2.607
C 0.980 -0.694 1.281
H -0.602 0.030 -5.081
H 0.361 -0.843 -3.904
H -0.666 -1.749 -5.062
H -2.659 0.470 -2.037
H -1.246 1.213 -2.837
H -1.076 -1.061 -0.771
H 0.049 1.818 -0.844
H -0.043 2.519 1.511
H 0.550 2.135 3.866
H 1.091 0.486 5.551
H 1.556 -1.065 5.174
H 1.720 -1.871 2.911
H 1.125 -1.478 0.551

SMILES: CC(=O)C[C@H]1O[C@@H]1c1ccc(N)cc1